**Conformers, computed (isolated molecules, atoms numbered as in the SMILES, hydrogens last, ±0.1 kcal/mol)**

C=C(c1c(OC)cccc1[C@@](O)(Cl)[C@]1(SC)C[C@@H]1P(C)C)[N+](=O)[O-]:

| conformer | shape | energy above the lowest (kcal/mol) |
| --- | --- | --- |
| 1 | C1-C2-C3-C4 93°; C3-C4-O5-C6 173°; C9-C10-C11-O12 7°; C10-C11-O12-H33 174°; C10-C11-C14-S15 37° | 0.00 |
| 2 | C1-C2-C3-C4 83°; C3-C4-O5-C6 177°; C9-C10-C11-O12 164°; C10-C11-O12-H33 173°; C10-C11-C14-S15 47° | 0.25 |
| 3 | C1-C2-C3-C4 -81°; C3-C4-O5-C6 -173°; C9-C10-C11-O12 -134°; C10-C11-O12-H33 -172°; C10-C11-C14-S15 154° | 0.77 |
| 4 | C1-C2-C3-C4 106°; C3-C4-O5-C6 173°; C9-C10-C11-O12 -125°; C10-C11-O12-H33 -155°; C10-C11-C14-S15 148° | 1.14 |
| 5 | C1-C2-C3-C4 70°; C3-C4-O5-C6 177°; C9-C10-C11-O12 96°; C10-C11-O12-H33 39°; C10-C11-C14-S15 -54°; hydrogen bond O12-H···O24 1.81 Å | 3.41 |

C=C(c1c(OC)cccc1[C@@](O)(Cl)[C@]1(SC)C[C@H]1P(C)C)[N+](=O)[O-]:

| conformer | shape | energy above the lowest (kcal/mol) |
| --- | --- | --- |
| 1 | C1-C2-C3-C4 88°; C3-C4-O5-C6 176°; C9-C10-C11-O12 157°; C10-C11-O12-H33 -170°; C10-C11-C14-S15 52° | 0.00 |
| 2 | C1-C2-C3-C4 69°; C3-C4-O5-C6 177°; C9-C10-C11-O12 -161°; C10-C11-O12-H33 -155°; C10-C11-C14-S15 158° | 0.32 |
| 3 | C1-C2-C3-C4 64°; C3-C4-O5-C6 176°; C9-C10-C11-O12 87°; C10-C11-O12-H33 49°; C10-C11-C14-S15 -51°; hydrogen bond O12-H···O23 1.87 Å | 0.81 |
| 4 | C1-C2-C3-C4 95°; C3-C4-O5-C6 177°; C9-C10-C11-O12 144°; C10-C11-O12-H33 -27°; C10-C11-C14-S15 61°; hydrogen bond O12-H···O23 1.95 Å | 1.29 |